Calculated geometry and vibrations of OCc1ccccc1NO, C7H9NO2 (isolated molecules, Å, at the energy minimum):

Frequencies (harmonic, cm-1): 101, 134, 146, 217, 241, 314, 323, 351, 392, 458, 497, 529, 593, 623, 743, 752, 774, 838, 883, 921, 957, 977, 995, 1033, 1055, 1069, 1135, 1174, 1200, 1222, 1276, 1320, 1339, 1373, 1393, 1420, 1484, 1506, 1512, 1537, 1636, 1662, 3041, 3099, 3169, 3188, 3208, 3230, 3509, 3828, 3829
Zero-point energy: 408 kJ/mol
Entropy at 298.15 K (vibrations below 60 cm^-1 counted as 60): 388.9 J/(mol K)
Rotational constants (GHz): 1.652, 1.354, 0.781

19
OCc1ccccc1NO
H 0.119 0.272 2.832
O 0.467 -2.447 -1.651
N 0.129 -1.873 -0.398
C -0.087 0.251 0.708
C 0.212 -0.436 2.007
H 0.902 -2.065 0.228
C -0.092 -0.485 -0.490
H -0.220 -3.104 -1.779
H -0.372 -0.425 -2.607
C -0.382 0.148 -1.694
C -0.370 1.610 0.666
H -0.362 2.172 1.592
C -0.668 1.510 -1.709
C -0.666 2.249 -0.535
H -0.487 -1.254 2.179
H -0.891 1.991 -2.651
O 1.504 -1.053 2.019
H -0.887 3.306 -0.551
H 2.151 -0.368 1.835